**Torsional profiles (computed, gas phase, the rest relaxed at each angle, atoms numbered as in the SMILES, hydrogens last, from a machine-learned potential, ±0.4 kJ/mol)**

**COC(=O)C1=CC1**

C1-O2-C3-O4 angle (degrees): energy (kJ/mol)
0: 0.0
60: 36.3
120: 45.5
180: 24.7
240: 45.5
300: 36.3

**CC[C@@H](Cl)c1ccc(C#N)cc1**

C1-C2-C3-Cl4 angle (degrees): energy (kJ/mol)
0: 24.7
60: 0.3
120: 17.4
180: 0.0
240: 23.4
300: 2.7

**BrC/C=C/c1ccccc1**

Br1-C2-C3-C4 angle (degrees): energy (kJ/mol)
0: 6.4
60: 10.9
120: 0.0
180: 14.7
240: 0.0
300: 10.9